**Calculated bond lengths and angles (isolated molecules, atoms numbered as in the SMILES, hydrogens last)**

C=C/C=C\C=C\c1ccc(C#N)cc1

| bond | length (Å) |
| --- | --- |
| C1=C2 | 1.340 |
| C2-C3 | 1.449 |
| C3=C4 | 1.351 |
| C4-C5 | 1.444 |
| C5=C6 | 1.347 |
| C6-C7 | 1.460 |
| C7:C8 | 1.402 |
| C8:C9 | 1.383 |
| C9:C10 | 1.399 |
| C10-C11 | 1.433 |
| C11#N12 | 1.158 |
| C10:C13 | 1.395 |
| C13:C14 | 1.386 |
| C14:C7 | 1.400 |

| angle | value (degrees) |
| --- | --- |
| C1-C2-C3 | 122.7 |
| C2-C3-C4 | 126.3 |
| C3-C4-C5 | 126.1 |
| C4-C5-C6 | 122.3 |
| C5-C6-C7 | 126.5 |
| C6-C7-C8 | 123.1 |
| C6-C7-C14 | 118.7 |
| C8-C7-C14 | 118.2 |
| C7-C8-C9 | 121.0 |
| C8-C9-C10 | 120.0 |
| C9-C10-C11 | 120.0 |
| C9-C10-C13 | 119.8 |
| C11-C10-C13 | 120.2 |
| C10-C11-N12 | 179.9 |

COC(Cc1ccco1)(OC)[S@](C)=O

| bond | length (Å) |
| --- | --- |
| C1-O2 | 1.427 |
| O2-C3 | 1.389 |
| C3-C4 | 1.527 |
| C4-C5 | 1.481 |
| C5:C6 | 1.357 |
| C6:C7 | 1.432 |
| C7:C8 | 1.355 |
| C8:O9 | 1.361 |
| C3-O10 | 1.398 |
| O10-C11 | 1.424 |
| C3-S12 | 1.879 |
| S12-C13 | 1.797 |
| S12=O14 | 1.485 |
| O9:C5 | 1.367 |

| angle | value (degrees) |
| --- | --- |
| C1-O2-C3 | 114.8 |
| O2-C3-C4 | 116.7 |
| O2-C3-O10 | 112.8 |
| O2-C3-S12 | 105.1 |
| C4-C3-O10 | 103.9 |
| C4-C3-S12 | 110.8 |
| O10-C3-S12 | 107.3 |
| C3-C4-C5 | 116.4 |
| C4-C5-C6 | 132.3 |
| C4-C5-O9 | 117.7 |
| C6-C5-O9 | 110.0 |
| C5-C6-C7 | 106.5 |
| C6-C7-C8 | 106.1 |
| C7-C8-O9 | 110.6 |

C=Cc1ccc(B(O)O)cc1

| bond | length (Å) |
| --- | --- |
| C1=C2 | 1.336 |
| C2-C3 | 1.468 |
| C3:C4 | 1.397 |
| C4:C5 | 1.388 |
| C5:C6 | 1.398 |
| C6-B7 | 1.563 |
| B7-O8 | 1.361 |
| B7-O9 | 1.367 |
| C6:C10 | 1.401 |
| C10:C11 | 1.386 |
| C11:C3 | 1.399 |

| angle | value (degrees) |
| --- | --- |
| C1-C2-C3 | 126.4 |
| C2-C3-C4 | 119.0 |
| C2-C3-C11 | 122.8 |
| C4-C3-C11 | 118.2 |
| C3-C4-C5 | 121.1 |
| C4-C5-C6 | 121.2 |
| C5-C6-B7 | 119.9 |
| C5-C6-C10 | 117.3 |
| B7-C6-C10 | 122.8 |
| C6-B7-O8 | 118.3 |
| C6-B7-O9 | 124.1 |
| O8-B7-O9 | 117.6 |
| C6-C10-C11 | 121.8 |
| C10-C11-C3 | 120.5 |